**Enthalpies of isomers, computed (isolated molecules, 298.15 K)**

C13H16OS (±0.2 kcal/mol)

isomer: ΔH relative to the lowest isomer listed (kcal/mol)
C=CO[C@H](/C=C/SC)c1ccc(C)cc1: 0.7
C=CO[C@H](/C=C\SC)c1ccc(C)cc1: 0.0

C2H5BrS2 (±0.2 kcal/mol)

SCSCBr: 4.7
CSSCBr: 0.0

C10H14O2 (±0.2 kcal/mol)

C=C(C)[C@H]1COC(=O)[C@H]1C1CC1: 0.7
C=C(C)[C@H]1COC(=O)[C@@H]1C1CC1: 0.0

C6H12N2 (±0.18 kcal/mol)

N[C@H]1C[N@@]1C1CCC1: 2.6
N[C@H]1C[N@]1C1CCC1: 0.0

C12H15NO2 (±0.2 kcal/mol)

CC(=O)C/C(Cc1ccc(C)cc1)=N/O: 0.0
CC(=O)C/C(Cc1ccc(C)cc1)=N\O: 0.0

C14H24FN3S (±0.3 kcal/mol)

CN(C)CC(C)(C)[C@]1(F)[C@H](N(C)C)S[C@]2(C#N)C[C@H]12: 5.9
CN(C)CC(C)(C)[C@]1(F)[C@H](N(C)C)S[C@@]2(C#N)C[C@@H]12: 0.0

C13H17NO2 (±0.7 kcal/mol)

CC(C)(C)/C=N/C(=O)COc1ccccc1: 26.1
C=C[C@H](Cc1ccccc1)OC(=O)CCN: 20.1
Cc1ccc(/C=C/N(C)CCC(=O)O)cc1: 14.2
CC(C)(C)CNC(=O)c1cccc(C=O)c1: 0.0

C8H7F3S (±0.5 kcal/mol)

FC(F)(F)c1ccc(C2CC2)s1: 28.3
CSc1ccccc1C(F)(F)F: 7.2
CSc1cccc(C(F)(F)F)c1: 3.6
FC(F)(F)c1ccc(CS)cc1: 2.4
Cc1cc(S)cc(C(F)(F)F)c1: 0.0